# Computed enthalpies of isomers (gas phase, 298.15 K, ±1 kJ/mol)

## C7H11NO

isomer	enthalpy above the lowest of these (kJ/mol)
C=CC/C=C\CC(N)=O	3
C=CC/C=C/CC(N)=O	0

## C9H15BrF3N

isomer	enthalpy above the lowest of these (kJ/mol)
CN(C)[C@@H]1C[C@@H](C(F)(F)F)CC[C@@H]1Br	10
CN(C)[C@@H]1C[C@H](C(F)(F)F)CC[C@@H]1Br	3
CN(C)[C@@H]1C[C@H](C(F)(F)F)CC[C@H]1Br	2
CN(C)[C@@H]1C[C@@H](C(F)(F)F)CC[C@H]1Br	0

## C10H19N3O4

isomer	enthalpy above the lowest of these (kJ/mol)
CO[C@@H](C(=O)O)C(C)(C)[C@H]1CNCN1/C=N\O	15
CO[C@@H](C(=O)O)C(C)(C)[C@H]1CNCN1/C=N/O	10
CO[C@@H](C(=O)O)C(C)(C)[C@@H]1CNCN1/C=N\O	8
CO[C@@H](C(=O)O)C(C)(C)[C@@H]1CNCN1/C=N/O	0